Calculated tautomers (gas phase, 298.15 K, from a machine-learned potential, ±0.5 kcal/mol)

tautomer A: tautomer B | ΔH (A to B) (kcal/mol) | ΔG (A to B) (kcal/mol)
- O=C(O)c1cc(S)cc(Br)n1: O=C(O)C1=CC(=S)CC(Br)=N1 | 24.7 | 24.4
- O=C(O)c1cc(S)cc(Br)n1: O=C(O)c1cc(=S)cc(Br)[nH]1 | 8.9 | 9.0
- [N-]=[N+]=NC(=O)C=C[N+](=O)[O-]: [N-]=[N+]=NC(=O)C=C=[N+]([O-])O | 36.6 | 36.0
- CC(C)c1c[nH]c(O)n1: CC(C)c1c[nH]c(=O)[nH]1 | -8.4 | -8.5
- CC(C)c1c[nH]c(O)n1: CC(C)c1cnc(O)[nH]1 | 1.2 | 1.1
- CC(=O)OC(C)CN: C=C(O)OC(C)CN | 24.8 | 26.2
- COC(=O)CC(=O)NCN: COC(=O)C=C(O)NCN | 8.2 | 8.9
- COC(=O)CC(=O)NCN: COC(O)=CC(O)=NCN | 22.5 | 23.9
- COC(=O)CC(=O)NCN: COC(=O)CC(O)=NCN | 14.4 | 14.6
- COC(=O)CC(=O)NCN: COC(O)=CC(=O)NCN | 10.4 | 11.0
- CC(=O)OCNC(=O)CN=[N+]=[N-]: C=C(O)OCNC(=O)CN=[N+]=[N-] | 26.0 | 27.4
- CC(=O)OCNC(=O)CN=[N+]=[N-]: C=C(O)OCN=C(O)CN=[N+]=[N-] | 43.5 | 44.4
- CC(=O)OCNC(=O)CN=[N+]=[N-]: C=C(O)OCNC(O)=CN=[N+]=[N-] | 47.1 | 48.0
- CC(=O)OCNC(=O)CN=[N+]=[N-]: CC(=O)OCN=C(O)CN=[N+]=[N-] | 17.5 | 17.8
- COc1nc2ccc(C)cc2[nH]1: COc1nc2cc(C)ccc2[nH]1 | 0.1 | 0.1
- NC1CC(CO)OC1=O: NC1=C(O)OC(CO)C1 | 24.9 | 23.6
- NC1CC(CO)OC1=O: N=C1CC(CO)OC1O | 20.1 | 20.0
- NC1CC(CO)OC1=O: NC1=CC(CO)OC1O | 19.0 | 19.4